Conformers, computed (isolated molecules, atoms numbered as in the SMILES, hydrogens last, ±0.1 kcal/mol):

COc1nnnc(/C=N/O)c1/C=N/O

conformer	shape	ΔE (kcal/mol)
1	C1-O2-C3-N4 -1°; N6-C7-C8-N9 -165°; C8-N9-O10-H19 -178°; C7-C11-C12-N13 -151°; C12-N13-O14-H21 -180°	0.00
2	C1-O2-C3-N4 0°; N6-C7-C8-N9 -23°; C8-N9-O10-H19 180°; C7-C11-C12-N13 -24°; C12-N13-O14-H21 178°	0.69

COc1nnnc(/C=N\O)c1/C=N/O

conformer	shape	ΔE (kcal/mol)
1	C1-O2-C3-N4 -1°; N6-C7-C8-N9 127°; C8-N9-O10-H19 -178°; C7-C11-C12-N13 -42°; C12-N13-O14-H21 179°	0.00
2	C1-O2-C3-N4 0°; N6-C7-C8-N9 -126°; C8-N9-O10-H19 178°; C7-C11-C12-N13 -172°; C12-N13-O14-H21 180°	0.70

COc1nnnc(/C=N\O)c1/C=N\O

conformer	shape	ΔE (kcal/mol)
1	C1-O2-C3-N4 -1°; N6-C7-C8-N9 -2°; C8-N9-O10-H19 1°; C7-C11-C12-N13 -59°; C12-N13-O14-H21 180°; hydrogen bond O10-H···N6 1.75 Å	0.00
2	C1-O2-C3-N4 0°; N6-C7-C8-N9 128°; C8-N9-O10-H19 -179°; C7-C11-C12-N13 -56°; C12-N13-O14-H21 -180°	1.54

COc1nnnc(Cl)c1OCSc1ccnnc1C(F)(F)F

conformer	shape	ΔE (kcal/mol)
1	C1-O2-C3-N4 -1°; C7-C9-O10-C11 131°; C9-O10-C11-S12 -66°; O10-C11-S12-C13 83°; C11-S12-C13-C14 -105°	0.00
2	C1-O2-C3-N4 2°; C7-C9-O10-C11 -136°; C9-O10-C11-S12 46°; O10-C11-S12-C13 56°; C11-S12-C13-C14 38°	0.41
3	C1-O2-C3-N4 0°; C7-C9-O10-C11 118°; C9-O10-C11-S12 153°; O10-C11-S12-C13 -65°; C11-S12-C13-C14 89°	1.59
4	C1-O2-C3-N4 0°; C7-C9-O10-C11 148°; C9-O10-C11-S12 -157°; O10-C11-S12-C13 70°; C11-S12-C13-C14 -87°	2.96

COc1nnnc2c1[C@H](CS[C@H]1CC[C@H]([P@](C)CCl)C1)CCN2

conformer	shape	ΔE (kcal/mol)
1	C1-O2-C3-N4 0°; C8-C9-C10-S11 170°; C9-C10-S11-C12 -92°; C10-S11-C12-C13 69°; C14-C15-P16-C17 164°	0.00
2	C1-O2-C3-N4 1°; C8-C9-C10-S11 -57°; C9-C10-S11-C12 83°; C10-S11-C12-C13 59°; C14-C15-P16-C17 -76°	1.21
3	C1-O2-C3-N4 1°; C8-C9-C10-S11 176°; C9-C10-S11-C12 99°; C10-S11-C12-C13 69°; C14-C15-P16-C17 165°	1.36
4	C1-O2-C3-N4 2°; C8-C9-C10-S11 176°; C9-C10-S11-C12 99°; C10-S11-C12-C13 69°; C14-C15-P16-C17 165°	1.37
5	C1-O2-C3-N4 6°; C8-C9-C10-S11 177°; C9-C10-S11-C12 -78°; C10-S11-C12-C13 -57°; C14-C15-P16-C17 -71°	1.94

COc1nnnc2c1[C@H](CS[C@H]1CC[C@H]([P@@](C)CCl)C1)CCN2

conformer	shape	ΔE (kcal/mol)
1	C1-O2-C3-N4 4°; C8-C9-C10-S11 167°; C9-C10-S11-C12 -75°; C10-S11-C12-C13 -180°; C14-C15-P16-C17 68°	0.00
2	C1-O2-C3-N4 2°; C8-C9-C10-S11 177°; C9-C10-S11-C12 -65°; C10-S11-C12-C13 180°; C14-C15-P16-C17 174°	0.85
3	C1-O2-C3-N4 1°; C8-C9-C10-S11 176°; C9-C10-S11-C12 -57°; C10-S11-C12-C13 -166°; C14-C15-P16-C17 -161°	1.96
4	C1-O2-C3-N4 0°; C8-C9-C10-S11 170°; C9-C10-S11-C12 -95°; C10-S11-C12-C13 64°; C14-C15-P16-C17 70°	2.15
5	C1-O2-C3-N4 2°; C8-C9-C10-S11 175°; C9-C10-S11-C12 102°; C10-S11-C12-C13 80°; C14-C15-P16-C17 -172°	2.59